Calculated proton affinities of CNc1cccc(C#CNC(C)=O)c1S(N)(=O)=O (gas phase, 298.15 K, machine-learned potential, ±0.03 eV):

ion formed,atom,proton affinity (eV)
C[NH2+]c1cccc(C#CNC(C)=O)c1S(N)(=O)=O,N,9.923
CNc1cccc(C#CNC(C)=[OH+])c1S(N)(=O)=O,O,9.617